Calculated isomers of C12H17BF4O7 (isolated molecules, 298.15 K, from a machine-learned potential, ±0.015 eV)

isomer,relative enthalpy (eV)
O=COC(=O)[C@@]1(F)CCC[C@@H](B(O)OCCO)[C@@H]1COC(F)(F)F,0.000
O=COC(=O)[C@@]1(F)CCC[C@H](B(O)OCCO)[C@@H]1COC(F)(F)F,0.010
O=COC(=O)[C@@]1(F)CCC[C@@H](B(O)OCCO)[C@H]1COC(F)(F)F,0.018
O=COC(=O)[C@@]1(F)CCC[C@H](B(O)OCCO)[C@H]1COC(F)(F)F,0.107